Vibrations, computed (isolated molecules, harmonic):

OCC[C@@H](CO)C[C@@H]1CO1, C7H14O3:

Frequencies (harmonic, cm-1): 47, 60, 94, 108, 153, 226, 247, 269, 298, 325, 362, 396, 441, 485, 564, 664, 783, 808, 868, 870, 895, 950, 980, 1003, 1051, 1064, 1082, 1103, 1128, 1142, 1155, 1162, 1176, 1220, 1233, 1257, 1282, 1289, 1303, 1326, 1358, 1379, 1409, 1410, 1458, 1458, 1469, 1483, 1486, 1510, 1525, 1535, 2998, 3011, 3012, 3022, 3029, 3061, 3075, 3089, 3105, 3112, 3123, 3207, 3715, 3852
Zero-point energy: 5.751 eV
Entropy at 298.15 K (vibrations below 60 cm^-1 counted as 60): 435.1 J/(mol K)
Rotational constants (GHz): 2.880, 0.636, 0.550

COC/C=C/C=O, C5H8O2:

Frequencies (harmonic, cm-1): 77, 115, 131, 152, 232, 290, 306, 347, 550, 652, 775, 938, 1003, 1019, 1044, 1072, 1147, 1176, 1188, 1231, 1269, 1270, 1320, 1420, 1425, 1481, 1502, 1502, 1520, 1700, 1753, 2914, 2963, 2986, 3000, 3058, 3146, 3150, 3217
Zero-point energy: 3.350 eV
Entropy at 298.15 K (vibrations below 60 cm^-1 counted as 60): 369.3 J/(mol K)
Rotational constants (GHz): 9.529, 1.017, 0.930

[SiH3][C@@H]1O[C@H]1Oc1ccccc1, C8H10O2Si:

Frequencies (harmonic, cm-1): 42, 68, 82, 132, 158, 222, 253, 319, 370, 419, 514, 564, 577, 617, 624, 679, 704, 767, 773, 820, 840, 854, 910, 934, 942, 962, 966, 981, 1000, 1018, 1045, 1068, 1102, 1156, 1160, 1173, 1194, 1252, 1271, 1326, 1334, 1360, 1453, 1494, 1534, 1641, 1653, 2259, 2268, 2274, 3127, 3131, 3186, 3194, 3206, 3213, 3216
Zero-point energy: 4.302 eV
Entropy at 298.15 K (vibrations below 60 cm^-1 counted as 60): 428.9 J/(mol K)
Rotational constants (GHz): 3.494, 0.408, 0.380

C=C[C@@H](O/C=C\c1ccco1)C1CCC1, C13H16O2:

Frequencies (harmonic, cm-1): 14, 41, 54, 75, 94, 106, 122, 197, 209, 213, 278, 309, 322, 369, 491, 548, 569, 592, 608, 658, 684, 703, 737, 752, 774, 800, 816, 817, 877, 900, 909, 915, 925, 941, 951, 955, 968, 986, 1012, 1019, 1030, 1051, 1077, 1102, 1114, 1159, 1170, 1191, 1206, 1229, 1252, 1256, 1260, 1262, 1275, 1280, 1285, 1313, 1337, 1370, 1392, 1408, 1452, 1453, 1484, 1491, 1518, 1538, 1617, 1690, 1706, 2987, 3058, 3066, 3069, 3074, 3118, 3129, 3139, 3149, 3160, 3177, 3221, 3247, 3261, 3284, 3292
Zero-point energy: 7.111 eV
Entropy at 298.15 K (vibrations below 60 cm^-1 counted as 60): 504.3 J/(mol K)
Rotational constants (GHz): 0.939, 0.365, 0.304

O=[N+]([O-])[C@@H]1CC[C@@H]2CN[C@@H](C(F)(F)F)[C@H](C(F)(F)F)[C@@H]21, C10H12F6N2O2:

Frequencies (harmonic, cm-1): 38, 57, 65, 83, 89, 134, 144, 162, 165, 184, 227, 239, 272, 298, 305, 322, 334, 358, 434, 454, 473, 519, 536, 550, 570, 581, 599, 623, 661, 710, 734, 743, 776, 817, 828, 854, 880, 889, 900, 934, 972, 996, 1016, 1041, 1055, 1079, 1106, 1131, 1156, 1162, 1177, 1186, 1213, 1218, 1226, 1242, 1262, 1278, 1292, 1298, 1310, 1312, 1339, 1340, 1348, 1354, 1378, 1385, 1399, 1402, 1413, 1421, 1422, 1494, 1501, 1507, 1515, 1614, 3028, 3042, 3053, 3062, 3066, 3067, 3114, 3120, 3126, 3130, 3163, 3499
Zero-point energy: 6.483 eV
Entropy at 298.15 K (vibrations below 60 cm^-1 counted as 60): 551.1 J/(mol K)
Rotational constants (GHz): 0.512, 0.309, 0.254

C[P@@](CC(F)F)c1ccc(NC(=O)c2nnc3nn[nH]c3n2)cc1, C13H12F2N7OP:

Frequencies (harmonic, cm-1): 12, 18, 34, 40, 41, 60, 72, 89, 104, 133, 152, 181, 200, 222, 226, 246, 256, 299, 320, 354, 375, 384, 410, 412, 414, 431, 481, 529, 535, 536, 565, 606, 640, 642, 660, 692, 698, 706, 730, 731, 777, 790, 805, 812, 840, 846, 855, 860, 894, 910, 913, 967, 971, 996, 997, 1006, 1009, 1035, 1086, 1124, 1129, 1136, 1149, 1185, 1206, 1220, 1242, 1254, 1273, 1295, 1312, 1318, 1327, 1347, 1390, 1392, 1417, 1423, 1428, 1455, 1470, 1476, 1480, 1536, 1570, 1587, 1630, 1647, 1649, 1771, 3038, 3046, 3098, 3114, 3126, 3142, 3170, 3175, 3188, 3251, 3562, 3660
Zero-point energy: 7.006 eV
Entropy at 298.15 K (vibrations below 60 cm^-1 counted as 60): 642.8 J/(mol K)
Rotational constants (GHz): 0.905, 0.058, 0.057